Computed conformers of O=Cc1c(/C=N/O)ccc(/N=C\[C@@H]2CNSC2)c1[N+](=O)[O-] (gas phase, atoms numbered as in the SMILES, hydrogens last, ±0.004 eV)

| conformer | shape | relative energy (eV) |
| --- | --- | --- |
| 1 | O1-C2-C3-C4 27°; C3-C4-C5-N6 -171°; C5-N6-O7-H24 -178°; C9-C10-N11-C12 93°; N11-C12-C13-C14 -110° | 0.000 |
| 2 | O1-C2-C3-C4 29°; C3-C4-C5-N6 -172°; C5-N6-O7-H24 -178°; C9-C10-N11-C12 93°; N11-C12-C13-C14 -116° | 0.046 |
| 3 | O1-C2-C3-C4 151°; C3-C4-C5-N6 -24°; C5-N6-O7-H24 177°; C9-C10-N11-C12 101°; N11-C12-C13-C14 -106° | 0.070 |
| 4 | O1-C2-C3-C4 -139°; C3-C4-C5-N6 21°; C5-N6-O7-H24 -177°; C9-C10-N11-C12 95°; N11-C12-C13-C14 -115° | 0.074 |
| 5 | O1-C2-C3-C4 -138°; C3-C4-C5-N6 21°; C5-N6-O7-H24 -177°; C9-C10-N11-C12 98°; N11-C12-C13-C14 -109° | 0.077 |